Vibrations, calculated (isolated molecules, harmonic)

CC(C)(C)/C=C\[C@H](C=O)OC(F)(F)F, C9H13F3O2:

Vibrational wavenumbers, cm⁻¹: 24, 32, 47, 72, 88, 111, 169, 199, 238, 247, 287, 292, 308, 346, 362, 373, 390, 413, 430, 456, 525, 557, 618, 639, 685, 703, 750, 765, 884, 913, 950, 956, 966, 968, 1011, 1048, 1054, 1079, 1087, 1109, 1192, 1235, 1246, 1261, 1271, 1278, 1322, 1343, 1362, 1397, 1399, 1404, 1426, 1450, 1489, 1492, 1502, 1512, 1519, 1538, 1707, 1789, 2957, 3026, 3027, 3031, 3100, 3104, 3108, 3111, 3116, 3123, 3124, 3158, 3168
Zero-point energy: 133.6 kcal/mol
Entropy at 298.15 K (vibrations below 60 cm^-1 counted as 60): 512.5 J/(mol K)
Rotational constants (GHz): 1.253, 0.355, 0.325

C=Cc1ccc2cc(Cc3ccccc3)oc2c1, C17H14O:

Vibrational wavenumbers, cm⁻¹: 20, 23, 43, 49, 94, 140, 181, 210, 264, 273, 331, 337, 388, 410, 421, 470, 488, 529, 571, 575, 616, 619, 629, 694, 707, 712, 760, 763, 782, 812, 840, 843, 854, 860, 882, 918, 930, 945, 951, 962, 981, 988, 1006, 1016, 1020, 1050, 1058, 1100, 1145, 1146, 1171, 1172, 1198, 1199, 1205, 1232, 1261, 1275, 1314, 1333, 1338, 1362, 1378, 1386, 1459, 1468, 1485, 1488, 1528, 1535, 1618, 1634, 1644, 1656, 1668, 1679, 3036, 3076, 3152, 3159, 3173, 3174, 3177, 3187, 3197, 3199, 3208, 3209, 3246, 3261
Zero-point energy: 162.3 kcal/mol
Entropy at 298.15 K (vibrations below 60 cm^-1 counted as 60): 508.3 J/(mol K)
Rotational constants (GHz): 1.522, 0.170, 0.161

C#CC(=O)CC(=O)C1CCC1, C9H10O2:

Vibrational wavenumbers, cm⁻¹: 30, 36, 54, 104, 126, 166, 197, 247, 281, 351, 434, 532, 582, 611, 631, 657, 705, 722, 755, 783, 831, 895, 935, 944, 946, 965, 1026, 1048, 1074, 1148, 1171, 1212, 1239, 1251, 1260, 1265, 1279, 1283, 1288, 1397, 1460, 1484, 1493, 1518, 1728, 1772, 2153, 3066, 3068, 3072, 3078, 3080, 3126, 3138, 3144, 3146, 3456
Zero-point energy: 105.0 kcal/mol
Entropy at 298.15 K (vibrations below 60 cm^-1 counted as 60): 442.1 J/(mol K)
Rotational constants (GHz): 1.653, 0.775, 0.711

NNc1cnccc1/N=C/c1cncc(COc2cncnc2)n1, C15H14N8O:

Vibrational wavenumbers, cm⁻¹: 12, 18, 32, 39, 53, 76, 94, 113, 120, 144, 165, 196, 216, 223, 229, 254, 271, 314, 354, 361, 425, 426, 451, 471, 494, 505, 541, 549, 579, 590, 600, 615, 622, 648, 684, 712, 736, 760, 775, 793, 834, 853, 864, 886, 903, 913, 915, 942, 962, 966, 974, 979, 991, 1000, 1032, 1049, 1051, 1079, 1096, 1144, 1149, 1181, 1202, 1207, 1212, 1222, 1237, 1263, 1274, 1283, 1296, 1299, 1319, 1333, 1351, 1368, 1374, 1400, 1447, 1451, 1457, 1473, 1481, 1488, 1507, 1536, 1589, 1608, 1619, 1624, 1629, 1629, 1681, 1691, 3018, 3064, 3074, 3179, 3180, 3181, 3194, 3198, 3204, 3205, 3220, 3455, 3565, 3578
Zero-point energy: 182.8 kcal/mol
Entropy at 298.15 K (vibrations below 60 cm^-1 counted as 60): 620.3 J/(mol K)
Rotational constants (GHz): 0.731, 0.067, 0.063